Computed reaction enthalpies from bond strengths (isolated molecules, 298.15 K, bond dissociation enthalpies in kcal/mol, ±0.6 kcal/mol):

CC#CC1C(=O)NC1Oc1ccccc1 + F → CF + C#CC1C(=O)NC1Oc1ccccc1: ΔH 19.0 kcal/mol
  broken: C-C in CC#CC1C(=O)NC1Oc1ccccc1 126.6, F-H in F 136.3
  formed: C-F in CF 110.3, C-H in C#CC1C(=O)NC1Oc1ccccc1 133.6

CC#CC1CC(=O)N1 + ClCl → O=C1CC(Cl)N1 + CC#CCl: ΔH -14.0 kcal/mol
  broken: C-C in CC#CC1CC(=O)N1 121.9, Cl-Cl in ClCl 57.8
  formed: C-Cl in O=C1CC(Cl)N1 84.0, C-Cl in CC#CCl 109.7